Calculated electron affinities of radicals (gas phase, 298.15 K, machine-learned potential, ±0.5 kcal/mol):

radical: anion; electron affinity (kcal/mol)
- C#CC=C([O])Cc1ccc(F)cc1: C#CC=C([O-])Cc1ccc(F)cc1; 55.6
- C#CC=C([O])CCCl: C#CC=C([O-])CCCl; 56.2
- [C]#CC=C(C)O: [C-]#CC=C(C)O; 65.0
- [C]#CC=C(O)Cc1ccc(F)cc1: [C-]#CC=C(O)Cc1ccc(F)cc1; 68.7
- [C]#CC=C(O)CCCl: [C-]#CC=C(O)CCCl; 71.8